**Bond dissociation enthalpies of Fc1ccc(-c2ccccc2)nn1 (calculated, gas phase, 298.15 K, ±0.6 kcal/mol)**

| bond | radicals formed | bond dissociation enthalpy (kcal/mol) |
| --- | --- | --- |
| C-F | [F] + [c]1ccc(-c2ccccc2)nn1 | 125.6 |
| C-C | Fc1cc[c]nn1 + [c]1ccccc1 | 116.5 |
| C-H | Fc1[c]cc(-c2ccccc2)nn1 + [H] | 113.0 |
| C-H | Fc1ccc(-c2cc[c]cc2)nn1 + [H] | 113.0 |
| C-H | Fc1ccc(-c2c[c]ccc2)nn1 + [H] | 112.9 |
| C-H | Fc1ccc(-c2[c]cccc2)nn1 + [H] | 111.4 |
| C-H | Fc1c[c]c(-c2ccccc2)nn1 + [H] | 110.6 |